## Geometry, calculated (isolated molecules, Å, at the energy minimum)

### Fc1ccc([C@@H]2CN2)cc1, C8H8FN

18
C8H8FN
F -1.482 -1.810 3.223
C -1.014 -1.121 2.167
C 0.235 -1.437 1.663
C 0.714 -0.721 0.573
C -0.050 0.292 -0.004
C 0.437 1.029 -1.198
C 0.854 0.309 -2.427
N 1.861 0.890 -1.532
C -1.301 0.588 0.534
C -1.795 -0.117 1.626
H 0.815 -2.221 2.126
H 1.694 -0.931 0.169
H -0.013 2.003 -1.348
H 0.677 0.779 -3.384
H 0.822 -0.771 -2.419
H 2.207 1.759 -1.919
H -1.899 1.378 0.098
H -2.761 0.102 2.055

Rotational constants (GHz): 4.182, 0.740, 0.659

### C[C@@H](CCN[C@@H]1Cc2nnsc2CO1)n1nc(CO)c([N+](=O)[O-])n1, C12H17N7O4S

41
C12H17N7O4S
C -1.279 1.984 -2.472
C -2.222 0.962 -1.868
C -1.973 -0.492 -2.302
C -0.854 -1.221 -1.567
N 0.468 -0.654 -1.830
C 1.363 -0.693 -0.728
C 2.705 -0.074 -1.091
C 3.659 -0.337 0.027
N 4.840 0.330 0.181
N 5.510 -0.027 1.217
S 4.701 -1.238 2.083
C 3.406 -1.265 1.001
C 2.152 -2.088 1.005
O 1.558 -2.046 -0.280
N -2.175 1.033 -0.401
N -1.084 1.401 0.264
C -1.356 1.120 1.540
C -0.355 1.322 2.631
O 0.093 0.084 3.154
C -2.643 0.575 1.554
N -3.394 0.107 2.686
O -4.568 -0.164 2.540
O -2.767 0.020 3.744
N -3.143 0.520 0.324
H -0.247 1.744 -2.244
H -1.412 1.970 -3.552
H -1.510 2.984 -2.109
H -3.250 1.222 -2.116
H -2.893 -1.057 -2.142
H -1.778 -0.490 -3.376
H -1.029 -1.176 -0.491
H -0.898 -2.281 -1.826
H 0.893 -1.084 -2.640
H 0.913 -0.134 0.100
H 2.589 0.997 -1.249
H 3.074 -0.515 -2.020
H 1.461 -1.698 1.761
H 2.359 -3.134 1.221
H 0.511 1.824 2.208
H -0.776 1.949 3.417
H -0.648 -0.281 3.648

Rotational constants (GHz): 0.340, 0.145, 0.117

### C[C@@H](CCN[C@H]1Cc2nnsc2CO1)n1nc(CO)c([N+](=O)[O-])n1, C12H17N7O4S

41
C12H17N7O4S
C 0.811 -1.869 -3.225
C 0.232 -1.477 -1.878
C -0.268 -2.673 -1.082
C -0.902 -2.302 0.252
N -2.102 -1.476 0.084
C -1.984 -0.124 0.507
C -3.276 0.641 0.259
C -3.174 1.969 0.932
N -4.000 3.020 0.653
N -3.738 4.083 1.322
S -2.422 3.844 2.364
C -2.221 2.242 1.876
C -1.221 1.211 2.309
O -1.657 -0.072 1.911
N 1.247 -0.755 -1.099
N 1.151 0.549 -0.851
C 2.245 0.838 -0.141
C 2.529 2.220 0.357
O 3.716 2.757 -0.179
C 2.950 -0.362 -0.010
N 4.189 -0.598 0.679
O 4.604 -1.735 0.764
O 4.741 0.399 1.148
N 2.309 -1.354 -0.621
H 1.164 -0.994 -3.767
H 0.043 -2.360 -3.820
H 1.642 -2.560 -3.090
H -0.570 -0.751 -2.003
H 0.568 -3.355 -0.914
H -1.004 -3.189 -1.699
H -1.168 -3.218 0.776
H -0.177 -1.790 0.890
H -2.899 -1.902 0.535
H -1.162 0.356 -0.036
H -3.436 0.767 -0.811
H -4.119 0.073 0.660
H -0.241 1.436 1.869
H -1.115 1.185 3.391
H 1.712 2.863 0.038
H 2.559 2.211 1.450
H 4.442 2.252 0.201

Rotational constants (GHz): 0.311, 0.142, 0.113